Geometry (calculated, gas phase, Å, at the energy minimum)

27
C13H11NO2
N -1.9783 -0.1699 -3.3796
C -2.6611 0.0351 -0.7028
C -3.6417 -0.1053 -1.6704
H 0.3000 -0.0561 -4.1398
H 3.1086 -1.4972 3.3507
C 1.6686 -0.7007 1.1340
C -1.3127 0.0730 -1.0664
H 2.4587 -1.4337 1.1760
H -2.9243 0.0936 0.3447
H 0.4569 2.0005 2.7700
C 3.4754 -0.4751 3.2453
C 1.5589 0.2985 2.0985
H -4.6877 -0.1429 -1.4031
H -1.1855 1.8884 0.9215
H -3.9818 -0.3571 -3.7852
C 0.5230 1.2290 2.0167
H 4.1278 -0.4117 2.3732
O 1.3196 0.5213 -2.4924
C -0.3920 1.1552 0.9814
C 0.7464 -0.7550 0.0946
H 0.8427 -1.5320 -0.6510
H 4.0304 -0.1968 4.1345
C -0.2899 0.1667 -0.0023
C 0.3177 0.1568 -3.0584
C -1.0342 -0.0074 -2.4410
O 2.4051 0.4451 3.1506
C -3.2505 -0.2222 -2.9994
SMILES: COc1ccc(-c2cccnc2C=O)cc1

32
C14H14N2O2
H -0.7859 -4.4874 -1.4363
H 1.6605 0.1805 -0.2315
H 2.4128 4.7021 -0.7564
C -1.0016 -2.2398 2.9775
H 1.6022 4.2871 -2.2878
C 1.1587 2.2407 -0.4976
H -0.8192 -0.1003 3.1551
C -0.0055 -2.6059 -2.0762
H 0.4702 -4.5458 -2.7062
N -0.2597 -1.7177 -1.0421
H -1.6777 3.7137 0.6077
C 0.1540 -4.0680 -1.7849
C 0.9159 0.9442 -0.0490
O 0.0988 -2.1517 -3.1993
O 0.3472 4.5283 -0.6524
C -0.4691 -1.8973 0.3219
C -0.7856 -0.9540 2.4914
C -0.9182 -3.2878 2.0804
H -1.0650 -4.3094 2.4054
C -1.1827 1.6369 0.8741
C -0.4959 -0.7496 1.1504
H -0.2871 -0.7639 -1.3697
H 1.4347 5.9190 -1.6051
C -0.2510 0.6178 0.6382
C -0.9559 2.9285 0.4353
H 2.0765 2.4525 -1.0231
H -2.1006 1.4050 1.3975
C 0.2175 3.2378 -0.2561
N -0.6712 -3.1277 0.7760
C 1.5226 4.8651 -1.3659
H 0.8777 -4.2325 -0.9908
H -1.2177 -2.4204 4.0193
SMILES: COc1ccc(-c2cccnc2NC(C)=O)cc1

30
C13H13NO2S
H 0.7751 -1.3501 -2.7289
C 0.4416 -0.4267 -0.2349
S -2.1644 1.2118 0.2683
C -0.9808 -0.5960 -3.7120
C -3.9187 1.3240 -0.0547
H -4.3260 0.3238 -0.1875
C -0.4694 -0.2366 -1.3839
H 0.5637 1.6497 0.3002
H 4.2262 -0.4891 4.4118
C 1.7819 -1.9169 1.1258
C -2.1376 0.1531 -3.5331
H -0.7405 -1.0047 -4.6824
C 1.7890 0.4519 1.5800
H 2.1244 1.3075 2.1448
C -1.6758 0.4772 -1.3209
C 3.5620 -0.0532 3.6734
H 4.1143 0.6647 3.0651
C -0.1444 -0.7898 -2.6259
H -2.8150 0.3383 -4.3563
C 2.2301 -0.8322 1.8835
C 0.8990 0.6460 0.5254
H 2.1310 -2.9074 1.3799
C 0.9040 -1.7117 0.0788
O 3.0913 -1.1327 2.8884
N -2.4846 0.6741 -2.3574
H -4.3396 1.7930 0.8316
H 0.5535 -2.5603 -0.4944
H -4.0811 1.9290 -0.9407
H 2.7393 0.4559 4.1778
O -1.6485 2.6074 0.2782
SMILES: COc1ccc(-c2cccnc2[S@](C)=O)cc1

28
C13H12ClNO
H -1.1869 -3.0945 -1.5371
H 5.0777 1.0665 1.5661
H 4.2481 -1.2813 1.6624
C 3.6179 -0.4885 1.2801
C -2.1963 -0.2587 0.0043
C -1.1040 -2.1556 -1.0090
C 1.1116 2.4733 -0.3743
C 1.9634 1.4253 0.2663
N 2.4015 -0.8533 0.8861
C 0.1258 -1.6406 -0.6511
H 1.7141 3.1311 -0.9933
O -3.4344 -2.0526 -1.0753
H 0.3073 2.0490 -0.9639
H 1.0305 -2.1836 -0.8845
C 1.5654 0.0850 0.4097
C -2.2747 -1.4646 -0.6841
H -3.0847 0.2837 0.2879
H 3.5665 2.8078 0.5958
H -5.4369 -1.9847 -1.1605
C 3.2421 1.7792 0.6910
H -0.9043 1.1809 0.9081
H -4.6622 -0.3866 -1.2247
C -4.6348 -1.3738 -0.7607
C 0.2263 -0.4159 0.0222
C 4.0847 0.8194 1.2218
H -4.7586 -1.2707 0.3185
C -0.9464 0.2556 0.3496
Cl 0.3410 3.5483 0.8487
SMILES: COc1ccc(-c2ncccc2CCl)cc1

26
C12H11NOS
C -1.7100 0.0983 -0.1157
S -2.1068 -2.5536 0.7737
H 2.2597 -1.9724 -1.4411
N -2.1630 1.3220 -0.4257
H 0.0877 1.7246 0.9951
H -0.2082 -1.8262 -1.3614
C 0.3907 -1.0919 -0.8402
C 0.5619 0.8985 0.4841
O 3.9005 -0.4158 -0.3298
H -0.8205 -2.2714 1.0023
C -2.5891 -0.9424 0.2384
H 4.5720 1.5348 -0.1039
C 1.9513 0.8123 0.4545
C 2.5582 -0.2346 -0.2344
H -5.4723 0.7818 -0.2045
C -4.4157 0.5622 -0.1649
C -3.9599 -0.6921 0.2018
H -3.7827 2.5460 -0.7145
C 4.7240 0.5381 0.3131
H -4.6550 -1.4732 0.4796
C 1.7701 -1.1815 -0.8917
C -0.2362 -0.0526 -0.1425
H 4.5358 0.5617 1.3876
H 2.5378 1.5637 0.9596
C -3.4754 1.5426 -0.4512
H 5.7451 0.2210 0.1317
SMILES: COc1ccc(-c2ncccc2S)cc1

29
C13H13NOS
C -2.9090 1.5559 -2.0743
H 0.7291 2.1515 -2.3500
H -3.7118 -1.7025 -2.3596
H -3.1596 2.5456 -2.4300
H 2.9917 -3.0809 2.5658
H 1.3083 3.3827 -1.2118
C -3.2057 -0.8005 -2.0408
C 0.7771 0.2083 2.2508
C 0.7363 2.4625 -1.3087
H 4.2175 -2.1469 3.4513
C -3.6303 0.4447 -2.4811
H -4.4771 0.5372 -3.1451
H 2.1445 -2.3982 0.5504
C -0.2427 0.5252 1.3724
C -1.5089 0.1009 -0.7675
C 0.4472 -1.2557 -0.0761
O 2.6318 -1.0614 2.8779
C 1.6551 -0.8385 1.9605
C -0.4151 -0.1971 0.1864
N -2.1771 -0.9743 -1.2124
C -1.8234 1.4007 -1.2147
H 4.0716 -1.9680 1.6896
H -0.9128 1.3385 1.6086
C 3.5225 -2.1290 2.6187
S -0.9377 2.8691 -0.7677
H 0.3007 -1.8391 -0.9742
H 1.1796 1.6917 -0.6839
C 1.4873 -1.5778 0.7929
H 0.9109 0.7554 3.1729
SMILES: COc1ccc(-c2ncccc2SC)cc1